Computed conformers (isolated molecules, atoms numbered as in the SMILES, hydrogens last, machine-learned potential, ±0.1 kcal/mol)

**CC(=O)O[C@H]1CCC[C@@H]1Cc1ccccc1**

conformer	shape	energy above the lowest (kcal/mol)
1	C1-C2-O4-C5 174°; C2-O4-C5-C6 100°; C8-C9-C10-C11 -179°; C9-C10-C11-C12 100°	0.00
2	C1-C2-O4-C5 -179°; C2-O4-C5-C6 76°; C8-C9-C10-C11 65°; C9-C10-C11-C12 78°	0.61
3	C1-C2-O4-C5 -180°; C2-O4-C5-C6 79°; C8-C9-C10-C11 -59°; C9-C10-C11-C12 91°	0.74
4	C1-C2-O4-C5 -180°; C2-O4-C5-C6 144°; C8-C9-C10-C11 63°; C9-C10-C11-C12 77°	1.20
5	C1-C2-O4-C5 -178°; C2-O4-C5-C6 113°; C8-C9-C10-C11 -50°; C9-C10-C11-C12 -86°	1.24

**N#C[C@]12NCC[C@H]1Cc1nnccc12**

conformer	shape	energy above the lowest (kcal/mol)
1	differs in other angles	0.00
2	differs in other angles	0.10
3	differs in other angles	0.33
4	differs in other angles	0.99

**C=CCCO[SiH2]CF**

conformer	shape	energy above the lowest (kcal/mol)
1	C1-C2-C3-C4 -121°; C2-C3-C4-O5 -64°; C3-C4-O5-Si6 166°; C4-O5-Si6-C7 69°; O5-Si6-C7-F8 -65°	0.00
2	C1-C2-C3-C4 -111°; C2-C3-C4-O5 -178°; C3-C4-O5-Si6 107°; C4-O5-Si6-C7 -67°; O5-Si6-C7-F8 63°	0.01
3	C1-C2-C3-C4 119°; C2-C3-C4-O5 63°; C3-C4-O5-Si6 174°; C4-O5-Si6-C7 70°; O5-Si6-C7-F8 -64°	0.06
4	C1-C2-C3-C4 117°; C2-C3-C4-O5 176°; C3-C4-O5-Si6 172°; C4-O5-Si6-C7 71°; O5-Si6-C7-F8 -63°	0.14
5	C1-C2-C3-C4 -115°; C2-C3-C4-O5 -178°; C3-C4-O5-Si6 171°; C4-O5-Si6-C7 68°; O5-Si6-C7-F8 -64°	0.20

**CN(C)c1ccc2ccc(S(C)(=O)=O)cc2n1**

conformer	shape	energy above the lowest (kcal/mol)
1	C1-N2-C4-C5 17°; C9-C10-S11-C12 88°	0.00
2	C1-N2-C4-C5 15°; C9-C10-S11-C12 -87°	0.03

**Cn1cc(S(=O)(=O)CNC(=O)N2CC[C@H]3NCS[C@H]3C2)cn1**

conformer	shape	energy above the lowest (kcal/mol)
1	C3-C4-S5-O6 -34°; C4-S5-C8-N9 61°; S5-C8-N9-C10 -91°; C8-N9-C10-O11 -14°; N9-C10-N12-C13 173°	0.00
2	C3-C4-S5-O6 145°; C4-S5-C8-N9 -179°; S5-C8-N9-C10 92°; C8-N9-C10-O11 26°; N9-C10-N12-C13 171°	2.19
3	C3-C4-S5-O6 -9°; C4-S5-C8-N9 -61°; S5-C8-N9-C10 -96°; C8-N9-C10-O11 -23°; N9-C10-N12-C13 -38°	3.61
4	C3-C4-S5-O6 -22°; C4-S5-C8-N9 174°; S5-C8-N9-C10 100°; C8-N9-C10-O11 17°; N9-C10-N12-C13 -22°	4.05

**Cn1cc(S(=O)(=O)CNC(=O)N2CC[C@H]3NCS[C@@H]3C2)cn1**

conformer	shape	energy above the lowest (kcal/mol)
1	C3-C4-S5-O6 -172°; C4-S5-C8-N9 -58°; S5-C8-N9-C10 100°; C8-N9-C10-O11 11°; N9-C10-N12-C13 22°	0.00
2	C3-C4-S5-O6 -40°; C4-S5-C8-N9 55°; S5-C8-N9-C10 -92°; C8-N9-C10-O11 -17°; N9-C10-N12-C13 -10°	4.44
3	C3-C4-S5-O6 43°; C4-S5-C8-N9 118°; S5-C8-N9-C10 -71°; C8-N9-C10-O11 -17°; N9-C10-N12-C13 -161°	4.63
4	C3-C4-S5-O6 -23°; C4-S5-C8-N9 177°; S5-C8-N9-C10 98°; C8-N9-C10-O11 16°; N9-C10-N12-C13 -171°	8.07
5	C3-C4-S5-O6 -148°; C4-S5-C8-N9 -179°; S5-C8-N9-C10 -98°; C8-N9-C10-O11 -16°; N9-C10-N12-C13 24°	8.83